## Electron affinities of radicals (calculated, gas phase, 298.15 K, machine-learned potential, ±2 kJ/mol)

radical	anion	electron affinity (kJ/mol)
COc1ccc(C(C)([NH])O)cc1	COc1ccc(C(C)([NH-])O)cc1	161.4
COc1ccc(C([NH])(O)CCCl)cc1	COc1ccc(C([NH-])(O)CCCl)cc1	190.3
COc1ccc(C(N)(O)[CH]C(N)=O)cc1	COc1ccc(C(N)(O)[CH-]C(N)=O)cc1	208.2
COc1ccc(C([NH])(O)CC(N)=O)cc1	COc1ccc(C([NH-])(O)CC(N)=O)cc1	214.5
COc1ccc(C(C)(N)[O])cc1	COc1ccc(C(C)(N)[O-])cc1	228.7
COc1ccc(C(N)([O])CCCl)cc1	COc1ccc(C(N)([O-])CCCl)cc1	270.0
COc1ccc(C(N)([O])CC(N)=O)cc1	COc1ccc(C(N)([O-])CC(N)=O)cc1	305.5
COc1ccc(C(N)(O)CC([NH])=O)cc1	COc1ccc(C(N)(O)CC([NH-])=O)cc1	340.3